## Calculated electron affinities of radicals (gas phase, 298.15 K, ±2 kJ/mol)

| radical | anion | electron affinity (kJ/mol) |
| --- | --- | --- |
| NC(=O)c1ccnc(C[O])n1 | NC(=O)c1ccnc(C[O-])n1 | 225.0 |
| [NH]C(=O)C1CCCC(Br)N1 | [NH-]C(=O)C1CCCC(Br)N1 | 292.5 |
| [C]#Cc1cscc1C(C)C | [C-]#Cc1cscc1C(C)C | 307.3 |
| [NH]C(=O)c1ccnc(CO)n1 | [NH-]C(=O)c1ccnc(CO)n1 | 337.9 |